# Tautomeric equilibria, calculated (isolated molecules, 298.15 K, ±1.5 kJ/mol)

tautomer A,tautomer B,ΔH (A to B) (kJ/mol),ΔG (A to B) (kJ/mol)
CB(C)COC(C)=O,C=C(O)OCB(C)C,108,114